Heart of single atoms of Si, Si20, computed

Start (Å):
Si -0.02 2.32 0.11
Si 1.07 4.21 0.07
Si 2.86 5.47 0.04
Si 5.04 5.28 0.07
Si 6.76 3.85 0.06
Si 7.25 1.63 0.01
Si 6.58 -0.36 0.03
Si 5.23 -2.01 0.07
Si 3.65 -3.74 -0.14
Si 1.89 -5.07 -0.01
Si 0.56 -6.90 -0.06
Si -1.86 -5.14 -0.01
Si -3.52 -3.65 -0.06
Si -5.29 -2.14 0.09
Si -6.54 -0.39 -0.03
Si -7.34 1.61 0.04
Si -6.71 3.89 -0.00
Si -5.13 5.23 -0.01
Si -2.94 5.37 -0.01
Si -0.91 4.26 -0.14

Relaxed: Si20
Energy released: 513 kcal/mol, ±2%


Spiral of single atoms of Cl, Na and O, Na9Cl9O10

Start (Å):
O (-0.51, 1.24, -0.04); Cl (-1.79, -2.20, 0.04); O (0.20, -3.39, 0.07); Na (2.37, -2.97, 0.03); Cl (4.09, -1.31, 0.01); O (4.46, 0.89, -0.10); Na (3.78, 3.09, -0.04); Cl (2.24, 4.63, 0.05); O (0.06, 5.54, 0.08); Na (-2.25, 5.25, 0.03); Cl (-4.26, 4.35, -0.02); O (-5.80, 2.66, 0.00); Na (-6.66, 0.47, 0.01); Cl (-6.57, -1.79, -0.07); O (-5.97, -3.91, -0.08); Na (-4.51, -5.84, -0.03); Cl (-2.47, -7.01, -0.01); O (-0.40, -7.57, 0.12); Na (2.03, -7.66, 0.02); Cl (4.14, -7.02, 0.03); O (6.05, -5.62, 0.02); Na (7.50, -4.10, 0.03); Cl (8.52, -1.74, 0.12); O (8.89, 0.23, -0.09); Na (8.73, 2.66, 0.03); Cl (7.93, 4.78, 0.01); O (6.64, 6.71, -0.02); Na (4.98, 8.32, 0.00)

Relaxed: Na9Cl9O10
Energy released: 542 kcal/mol, ±2%

Relaxed positions (Å):
O 0.83 0.37 0.25
Cl -0.19 -0.74 -0.23
O 0.27 -2.13 0.33
Na 2.38 -1.48 1.05
Cl 4.44 0.16 2.30
O 4.23 -0.16 0.65
Na 2.85 1.67 0.49
Cl 1.49 3.98 0.84
O 1.12 3.53 -1.52
Na -0.46 2.39 -0.03
Cl -2.81 2.17 -0.97
O -5.05 2.52 0.22
Na -4.31 0.25 -0.22
Cl -3.50 -1.96 0.58
O -3.95 -4.44 1.37
Na -1.65 -3.74 0.64
Cl -0.83 -5.19 -1.69
O -0.31 -5.33 -0.08
Na 1.46 -4.17 -0.65
Cl 3.70 -3.92 1.51
O 3.38 -3.23 -0.01
Na 5.31 -2.12 -0.19
Cl 7.79 -0.91 -0.47
O 6.52 -0.90 -1.59
Na 5.80 0.99 -0.72
Cl 5.34 3.66 0.29
O 4.39 2.80 -0.83
Na 3.18 4.66 -1.08